## Bond lengths and angles (computed, isolated molecules, atoms numbered as in the SMILES, hydrogens last)

### C[S@@](=O)C[C@H](O)[C@H](O)C(F)(F)F

bond	length (Å)
C1-S2	1.790
S2=O3	1.497
S2-C4	1.811
C4-C5	1.522
C5-O6	1.418
C5-C7	1.541
C7-O8	1.396
C7-C9	1.519
C9-F10	1.354
C9-F11	1.326
C9-F12	1.332

angle	value (degrees)
C1-S2-O3	106.3
C1-S2-C4	100.9
O3-S2-C4	107.8
S2-C4-C5	120.5
C4-C5-O6	107.6
C4-C5-C7	113.0
O6-C5-C7	112.0
C5-C7-O8	112.5
C5-C7-C9	110.7
O8-C7-C9	106.2
C7-C9-F10	110.5
C7-C9-F11	112.0
C7-C9-F12	112.1
F10-C9-F11	107.1

### CC/N=C\C=C/C(=O)OC

bond	length (Å)
C1-C2	1.522
C2-N3	1.456
N3=C4	1.280
C4-C5	1.469
C5=C6	1.344
C6-C7	1.480
C7=O8	1.207
C7-O9	1.345
O9-C10	1.432

angle	value (degrees)
C1-C2-N3	109.9
C2-N3-C4	120.3
N3-C4-C5	126.2
C4-C5-C6	126.5
C5-C6-C7	125.8
C6-C7-O8	127.3
C6-C7-O9	109.6
O8-C7-O9	123.2
C7-O9-C10	114.2